Geometry, calculated (gas phase, Å, at the energy minimum)

27
C8H13ClF3PS
H -3.1655 -1.7710 -2.0141
H -0.8979 -1.9416 -1.0965
H 2.4439 0.9852 1.5264
F 2.3060 1.7459 -0.3150
H 1.8910 0.3434 -2.1639
Cl -1.9645 1.1989 1.5601
P -0.2482 0.4418 -1.0181
H 1.6053 -1.6365 0.1815
H -1.9156 -1.0196 0.0194
C 1.6724 1.2960 0.8235
H -0.4268 -0.6502 3.4405
S 0.1733 0.5459 3.4679
C -2.5091 -0.9016 -1.9945
H 1.5782 -1.2510 1.8995
H 0.5660 -0.3057 -3.1375
F -1.9662 -0.7761 -3.2410
C 1.0082 -0.2894 -2.1424
C -1.4259 -0.9973 -0.9531
H 0.1260 -1.8675 1.1125
C -0.1983 1.0126 1.7653
C 0.5839 0.2022 0.6577
C 0.6479 2.2512 1.4248
H 0.1648 2.8218 0.6350
F -3.2820 0.1933 -1.7888
H 0.9457 2.8965 2.2468
C 0.9938 -1.2205 0.9807
H 1.2936 -1.3067 -1.8767
SMILES: C[P@@](CC(F)F)[C@@]1(C)[C@@H](F)C[C@@]1(S)Cl

27
C8H13ClF3PS
C 0.9038 -1.4035 -0.6618
H -0.1067 -0.9986 -3.3111
H 1.8384 0.2612 1.5786
C 1.1882 1.0826 1.2746
C -0.7279 -0.2398 -2.8432
H -3.1676 -0.2171 -0.0822
H 1.8394 -0.9745 -0.3098
H -1.3626 0.2392 -3.5843
H -1.5567 -1.5157 1.6895
F 1.4346 0.7828 -2.2550
F 0.6898 1.5630 3.5203
C -0.7206 -0.8978 2.0201
F 2.4493 2.5174 2.6445
H 1.0944 -1.8446 -1.6387
P -0.5349 0.5278 0.8779
H 1.6111 1.5471 0.3814
H 0.6030 -2.2048 0.0078
H 0.5846 2.9928 2.1449
C 1.1812 2.1104 2.3706
Cl -1.7309 -2.5602 -1.5704
H -0.9486 -0.5127 3.0120
H 0.1733 -1.5168 2.0801
C -0.1728 -0.3269 -0.7320
H -0.3096 1.6319 -1.7618
C 0.1088 0.6379 -1.9127
S -2.9452 0.1206 -1.3582
C -1.4158 -0.8017 -1.5811
SMILES: C[P@@](CC(F)F)[C@]1(C)[C@@H](F)C[C@@]1(S)Cl

23
C6H11F2OPS2
H -0.0250 -1.7957 0.6697
O 0.0004 -1.2906 -1.7479
H -1.3189 -0.7005 1.2138
H -1.6707 2.0834 0.5577
H -1.6628 -3.0313 -0.7319
S -3.4808 -1.4573 -0.5170
H -0.1157 -0.9343 -2.6341
H -2.3278 -2.9369 0.9195
C 2.8525 1.4672 0.0866
P 0.1932 1.1503 -0.6624
C -2.0185 -2.3621 0.0480
H -0.1422 2.8679 0.9808
H 1.5693 0.1545 1.1412
F 3.9657 0.9403 0.6633
H 2.0328 -0.3967 -0.4832
C -0.6215 1.9096 0.7907
C -0.7294 -0.4700 -0.8461
H -0.5420 1.2982 1.6886
C -0.9659 -1.3193 0.3908
H 3.1198 1.8083 -0.9124
C 1.7318 0.4683 0.1085
S -2.3613 -0.0203 -1.5457
F 2.5168 2.5673 0.8216
SMILES: C[P@@](CC(F)F)[C@@]1(O)CCSS1

23
C6H11F2OPS2
H 0.9734 -2.1942 -1.9056
H 0.4031 3.7412 0.4443
C -0.9642 0.7014 -0.3710
O -1.5766 1.0527 -1.6038
C 0.1955 1.6669 -0.1939
H -2.4771 0.7144 -1.5957
H 1.4888 -0.5303 -1.5821
C 0.6366 -2.7363 1.4661
P -0.6034 -1.1348 -0.4270
F 1.2038 -3.4655 0.4612
S -1.3577 2.7699 1.6860
H 1.4981 -0.9000 0.8666
C 0.6289 -1.1690 -1.7829
C 0.4993 -1.2998 1.0488
H 0.7391 1.7248 -1.1373
H 0.8663 1.3192 0.5906
H 0.0394 -0.7514 1.8729
S -2.1271 0.9420 1.0261
F 1.4692 -2.8372 2.5360
H -0.3074 -3.2119 1.7267
H -0.9988 3.4217 -0.6096
C -0.3749 3.0241 0.1874
H 0.1458 -0.8478 -2.7037
SMILES: C[P@@](CC(F)F)[C@]1(O)CCSS1